Vibrations of C#C[C@@H]1CCC[C@@H]1CN, C8H13N (computed, isolated molecules, harmonic)

Vibrational wavenumbers, cm⁻¹: 50, 92, 123, 157, 205, 239, 272, 355, 414, 468, 565, 633, 640, 645, 658, 797, 837, 850, 865, 907, 929, 969, 1006, 1034, 1045, 1080, 1105, 1152, 1180, 1202, 1214, 1244, 1272, 1295, 1320, 1332, 1341, 1356, 1370, 1390, 1436, 1492, 1497, 1509, 1518, 1665, 2162, 2995, 3043, 3051, 3052, 3069, 3072, 3077, 3095, 3112, 3123, 3462, 3500, 3584
Zero-point energy: 123.1 kcal/mol
Entropy at 298.15 K (vibrations below 60 cm^-1 counted as 60): 398.6 J/(mol K)
Rotational constants (GHz): 2.094, 1.464, 1.096